# Reaction enthalpies from bond strengths (computed, isolated molecules, 298.15 K, bond dissociation enthalpies in kcal/mol, ±0.5 kcal/mol)

FC(F)(F)C=CCS + N (ammonia) → NC=CCS + FC(F)F (fluoroform): ΔH 7.4 kcal/mol
  broken: C-C in FC(F)(F)C=CCS 109.7, N-H in N (ammonia) 107.2
  formed: C-N in NC=CCS 102.9, C-H in FC(F)F (fluoroform) 106.6

NC(=O)C=CCS + O (water) → NC(=O)O + C=CCS: ΔH -2.4 kcal/mol
  broken: C-C in NC(=O)C=CCS 99.6, O-H in O (water) 118.6
  formed: C-O in NC(=O)O 109.2, C-H in C=CCS 111.4